Enthalpies of isomers, computed (gas phase, 298.15 K, from a machine-learned potential, ±3 kJ/mol)

**C12H22N2O**

isomer,enthalpy above the lowest of these (kJ/mol)
NC[C@@H]1CCC[C@@H]2[C@H]1CCC[C@H]2C(N)=O,0
CC(=O)N[C@@H]1CC[C@@H](CN)[C@H](C2CC2)C1,106

**C10H11NO4**

isomer,enthalpy above the lowest of these (kJ/mol)
O=C(O)COC(=O)NCc1ccccc1,0
COC(=O)N[C@@H](C(=O)O)c1ccccc1,1
CC(=O)Nc1cccc(OC(C)=O)c1O,14
CC(=O)Oc1cccc(NCC(=O)O)c1,32
COC(=O)CNC(=O)c1cccc(O)c1,38
CC(=O)N[C@@H]1C(=O)OC[C@@H]1c1ccco1,90
CC(=O)ON(C(=O)O)c1ccc(C)cc1,148
O=C(O)[C@@H](Cc1ccccc1)C[N+](=O)[O-],285
O=C(Cc1ccccc1)C[C@@H](O)[N+](=O)[O-],346
O=C(CCO)Cc1ccc([N+](=O)[O-])cc1,366
O=C(C[N+](=O)[O-])[C@@H](O)Cc1ccccc1,377
O=C(CCc1ccccc1)CO[N+](=O)[O-],484

**C8H15NO**

isomer,enthalpy above the lowest of these (kJ/mol)
O=CNCC1CCCCC1,0
CC(C)[C@@H]1CCN(C=O)C1,26
CC(=O)N/C(C)=C\C(C)C,38
C1CO[C@@H]2CCNC[C@H]2C1,75
CCN1CC[C@@H](C(C)=O)C1,86
C1C[C@@H]2CNC[C@H]2CCO1,127
CC(=O)[C@@H](N)CC1CCC1,130
NC/C=C/OCC1CCC1,235
CN(/C=C/CO)CC1CC1,244
ON[C@@H]1CCC[C@H]2CC[C@H]21,258
ON1CCC(C2CC2)CC1,269
COC[N@@]1C[C@@H]1C1CCC1,298

**C16H13NO**

isomer,enthalpy above the lowest of these (kJ/mol)
Oc1ccc2ccc(Cc3ccccc3)cc2n1,0
CC(=O)c1c[nH]c2cc(-c3ccccc3)ccc12,19
COc1ccc2ccc(-c3ccccc3)cc2n1,40
N#Cc1ccc(CO/C=C\c2ccccc2)cc1,174
c1ccc(Cc2cc(-c3ccccc3)on2)cc1,177